Computed positions (Å), relaxed molecules. Atoms in the order of the SMILES, hydrogens last

atom x y z
C1 3.291 -2.599 0.838
C2 3.175 -1.539 0.277
C3 3.001 -0.247 -0.385
C4 1.646 0.415 -0.064
C5 1.677 1.820 -0.599
C6 0.987 2.296 -1.635
C7 0.492 -0.437 -0.576
C8 -0.892 -0.017 -0.063
C9 -0.946 -0.152 1.430
C10 -1.159 0.855 2.279
C11 -1.972 -0.854 -0.755
C12 -3.399 -0.433 -0.442
O13 -3.833 -0.807 0.854
H14 3.407 -3.535 1.325
H15 3.813 0.417 -0.083
H16 3.087 -0.377 -1.466
H17 1.572 0.476 1.026
H18 2.367 2.488 -0.093
H19 1.111 3.319 -1.958
H20 0.281 1.690 -2.187
H21 0.669 -1.474 -0.278
H22 0.490 -0.430 -1.670
H23 -1.062 1.035 -0.312
H24 -0.784 -1.154 1.822
H25 -1.315 1.863 1.919
H26 -1.177 0.697 3.348
H27 -1.824 -0.773 -1.837
H28 -1.851 -1.909 -0.494
H29 -4.084 -0.923 -1.131
H30 -3.505 0.649 -0.587
H31 -3.267 -0.362 1.490

SMILES: C#CC[C@@H](C=C)C[C@H](C=C)CCO

---

atom x y z
C1 0.532 -2.403 -0.519
N2 -0.507 -1.619 0.111
C3 -0.820 -0.475 -0.330
C4 -0.243 0.322 -1.460
P5 1.110 1.522 -1.020
C6 0.317 2.478 0.330
C7 2.213 0.463 -0.006
O8 -1.812 0.231 0.268
C9 -2.427 -0.400 1.387
H10 0.956 -1.969 -1.426
H11 0.127 -3.384 -0.766
H12 1.344 -2.560 0.190
H13 0.158 -0.331 -2.233
H14 -1.039 0.913 -1.911
H15 -0.535 3.032 -0.063
H16 1.044 3.196 0.709
H17 -0.026 1.846 1.149
H18 2.725 -0.262 -0.637
H19 2.971 1.103 0.446
H20 1.675 -0.062 0.785
H21 -3.183 0.298 1.731
H22 -1.697 -0.594 2.169
H23 -2.878 -1.345 1.095

SMILES: C/N=C(\CP(C)C)OC

---

atom x y z
C1 4.428 3.372 -2.950
O2 3.084 3.727 -2.695
C3 2.261 2.734 -2.259
C4 2.650 1.412 -2.077
C5 1.715 0.480 -1.626
C6 0.404 0.844 -1.352
C7 -0.556 -0.159 -0.832
N8 -1.982 0.188 -0.866
C9 -1.311 0.061 0.436
C10 -1.623 -1.060 1.354
C11 -1.921 -2.344 0.896
C12 -2.207 -3.376 1.778
C13 -2.205 -3.152 3.157
N14 -2.434 -4.203 4.049
C15 -1.906 -1.872 3.623
C16 -1.624 -0.846 2.731
C17 0.027 2.176 -1.546
C18 0.943 3.111 -1.994
H19 4.497 2.628 -3.746
H20 4.911 2.984 -2.051
H21 4.925 4.284 -3.263
H22 3.660 1.091 -2.283
H23 2.025 -0.549 -1.488
H24 -0.290 -1.193 -1.028
H25 -2.537 -0.644 -1.036
H26 -1.158 1.016 0.924
H27 -1.932 -2.557 -0.166
H28 -2.431 -4.364 1.398
H29 -2.779 -3.911 4.948
H30 -2.997 -4.947 3.672
H31 -1.896 -1.680 4.688
H32 -1.403 0.142 3.113
H33 -0.998 2.462 -1.357
H34 0.660 4.142 -2.151

SMILES: COc1ccc([C@@H]2N[C@H]2c2ccc(N)cc2)cc1